Bond strengths, calculated (isolated molecules, 298.15 K, from a machine-learned potential, ±2 kJ/mol)

CSCC(=O)OCCl:

{"bond": "C-S", "radicals_formed": "methyl radical ([CH3]) + O=C(C[S])OCCl", "bond_dissociation_enthalpy_kj_per_mol": 316.0}
{"bond": "C-S", "radicals_formed": "C[S] + [CH2]C(=O)OCCl", "bond_dissociation_enthalpy_kj_per_mol": 285.1}
{"bond": "C-C", "radicals_formed": "[CH2]SC + O=[C]OCCl", "bond_dissociation_enthalpy_kj_per_mol": 358.8}
{"bond": "C-O", "radicals_formed": "CSC[C]=O + [O]CCl", "bond_dissociation_enthalpy_kj_per_mol": 401.1}
{"bond": "C-O", "radicals_formed": "CSCC([O])=O + [CH2]Cl", "bond_dissociation_enthalpy_kj_per_mol": 349.1}
{"bond": "C-Cl", "radicals_formed": "[CH2]OC(=O)CSC + chlorine atom ([Cl])", "bond_dissociation_enthalpy_kj_per_mol": 345.1}
{"bond": "C-H", "radicals_formed": "[CH2]SCC(=O)OCCl + hydrogen atom ([H])", "bond_dissociation_enthalpy_kj_per_mol": 397.2}
{"bond": "C-H", "radicals_formed": "CS[CH]C(=O)OCCl + hydrogen atom ([H])", "bond_dissociation_enthalpy_kj_per_mol": 356.4}
{"bond": "C-H", "radicals_formed": "CSCC(=O)O[CH]Cl + hydrogen atom ([H])", "bond_dissociation_enthalpy_kj_per_mol": 413.0}

CSCC=COC(C)=O:

{"bond": "C-S", "radicals_formed": "methyl radical ([CH3]) + CC(=O)OC=CC[S]", "bond_dissociation_enthalpy_kj_per_mol": 314.4}
{"bond": "C-S", "radicals_formed": "C[S] + [CH2]C=COC(C)=O", "bond_dissociation_enthalpy_kj_per_mol": 244.2}
{"bond": "C-C", "radicals_formed": "[CH2]SC + [CH]=COC(C)=O", "bond_dissociation_enthalpy_kj_per_mol": 405.5}
{"bond": "C-O", "radicals_formed": "[CH]=CCSC + CC([O])=O", "bond_dissociation_enthalpy_kj_per_mol": 421.3}
{"bond": "C-O", "radicals_formed": "CSCC=C[O] + acetyl radical (C[C]=O)", "bond_dissociation_enthalpy_kj_per_mol": 305.4}
{"bond": "C-C", "radicals_formed": "CSCC=CO[C]=O + methyl radical ([CH3])", "bond_dissociation_enthalpy_kj_per_mol": 396.4}
{"bond": "C-H", "radicals_formed": "[CH2]SCC=COC(C)=O + hydrogen atom ([H])", "bond_dissociation_enthalpy_kj_per_mol": 394.3}
{"bond": "C-H", "radicals_formed": "CS[CH]C=COC(C)=O + hydrogen atom ([H])", "bond_dissociation_enthalpy_kj_per_mol": 342.7}
{"bond": "C-H", "radicals_formed": "CSC[C]=COC(C)=O + hydrogen atom ([H])", "bond_dissociation_enthalpy_kj_per_mol": 466.4}
{"bond": "C-H", "radicals_formed": "CSCC=[C]OC(C)=O + hydrogen atom ([H])", "bond_dissociation_enthalpy_kj_per_mol": 471.7}
{"bond": "C-H", "radicals_formed": "[CH2]C(=O)OC=CCSC + hydrogen atom ([H])", "bond_dissociation_enthalpy_kj_per_mol": 411.3}